Bond dissociation enthalpies of CCC1CCC(=O)C(C=O)C1 (calculated, gas phase, 298.15 K, ±0.02 eV)

bond: radicals formed | bond dissociation enthalpy (eV)
C-C: [CH3] + [CH2]C1CCC(=O)C(C=O)C1 | 3.884
C-C: [CH2]C + O=CC1C[CH]CCC1=O | 3.821
C-C: CCC1C[CH]C(=O)CC1 + [CH]=O | 3.181
C-H: [CH2]CC1CCC(=O)C(C=O)C1 + [H] | 4.397
C-H: C[CH]C1CCC(=O)C(C=O)C1 + [H] | 4.287
C-H: CC[C]1CCC(=O)C(C=O)C1 + [H] | 4.247
C-H: CCC1[CH]CC(=O)C(C=O)C1 + [H] | 4.289
C-H: CCC1C[CH]C(=O)C(C=O)C1 + [H] | 3.892
C-H: CCC1CCC(=O)[C](C=O)C1 + [H] | 3.675
C-H: CCC1CCC(=O)C([C]=O)C1 + [H] | 3.868
C-H: CCC1[CH]C(C=O)C(=O)CC1 + [H] | 4.284